**Calculated vibrations of O=C(O)[C@@H](N[C@H]1CO1)C1CCC1, C8H13NO3 (isolated molecules, harmonic)**

Harmonic vibrations (cm^-1): 38, 63, 85, 114, 125, 143, 155, 245, 302, 343, 356, 394, 487, 548, 602, 643, 660, 722, 746, 764, 791, 831, 866, 917, 935, 946, 967, 982, 992, 1065, 1096, 1102, 1146, 1152, 1155, 1166, 1190, 1208, 1233, 1244, 1261, 1262, 1277, 1287, 1297, 1309, 1321, 1384, 1392, 1444, 1484, 1493, 1518, 1523, 1558, 1814, 3047, 3051, 3060, 3070, 3071, 3104, 3118, 3131, 3148, 3156, 3197, 3542, 3764
Zero-point energy: 554 kJ/mol
Entropy at 298.15 K (vibrations below 60 cm^-1 counted as 60): 453.1 J/(mol K)
Rotational constants (GHz): 1.114, 0.794, 0.508